Bond dissociation enthalpy by substituent (computed, gas phase, 298.15 K, ±2 kJ/mol)

substituent: molecule | product | bond dissociation enthalpy (kJ/mol)
fluoromethyl: CC(C)(C)COC(=O)OCCF | CC(C)(C)[CH]OC(=O)OCCF + [H] | 416
phenoxy: CC(C)(C)COC(=O)OCOc1ccccc1 | CC(C)(C)[CH]OC(=O)OCOc1ccccc1 + [H] | 416
H: COC(=O)OCC(C)(C)C | COC(=O)O[CH]C(C)(C)C + [H] | 415
formyl: CC(C)(C)COC(=O)OCC=O | CC(C)(C)[CH]OC(=O)OCC=O + [H] | 417
hydroxymethyl: CC(C)(C)COC(=O)OCCO | CC(C)(C)[CH]OC(=O)OCCO + [H] | 416
methylsulfonyl: CC(C)(C)COC(=O)OCS(C)(=O)=O | CC(C)(C)[CH]OC(=O)OCS(C)(=O)=O + [H] | 419

acetoxy: CC(=O)Oc1cccc2ccc(C(N)=O)cc12 | CC(=O)Oc1cccc2[c]cc(C(N)=O)cc12 + [H] | 474
ethyl: CCc1cccc2ccc(C(N)=O)cc12 | CCc1cccc2[c]cc(C(N)=O)cc12 + [H] | 473
carboxy: NC(=O)c1ccc2cccc(C(=O)O)c2c1 | NC(=O)c1c[c]c2cccc(C(=O)O)c2c1 + [H] | 474
cyclopropyl: NC(=O)c1ccc2cccc(C3CC3)c2c1 | NC(=O)c1c[c]c2cccc(C3CC3)c2c1 + [H] | 473
fluoro: NC(=O)c1ccc2cccc(F)c2c1 | NC(=O)c1c[c]c2cccc(F)c2c1 + [H] | 475
aminomethyl: NCc1cccc2ccc(C(N)=O)cc12 | NCc1cccc2[c]cc(C(N)=O)cc12 + [H] | 473
ethynyl: C#Cc1cccc2ccc(C(N)=O)cc12 | C#Cc1cccc2[c]cc(C(N)=O)cc12 + [H] | 474
carbamoyl: NC(=O)c1ccc2cccc(C(N)=O)c2c1 | NC(=O)c1c[c]c2cccc(C(N)=O)c2c1 + [H] | 474